Calculated bond dissociation enthalpy by substituent (gas phase, 298.15 K, from a machine-learned potential, ±2 kJ/mol)

| substituent | molecule | product | bond dissociation enthalpy (kJ/mol) |
| --- | --- | --- | --- |
| carbamoyl | NC(=O)COC(=O)c1cccc(S)c1 | NC(=O)COC(=O)c1[c]ccc(S)c1 + [H] | 475.1 |
| phenyl | O=C(OCc1ccccc1)c1cccc(S)c1 | O=C(OCc1ccccc1)c1[c]ccc(S)c1 + [H] | 478.6 |
| vinyl | C=CCOC(=O)c1cccc(S)c1 | C=CCOC(=O)c1[c]ccc(S)c1 + [H] | 478.2 |
| hydroxymethyl | O=C(OCCO)c1cccc(S)c1 | O=C(OCCO)c1[c]ccc(S)c1 + [H] | 477.3 |
| carboxy | O=C(O)COC(=O)c1cccc(S)c1 | O=C(O)COC(=O)c1[c]ccc(S)c1 + [H] | 479.0 |
| mercapto | O=C(OCS)c1cccc(S)c1 | O=C(OCS)c1[c]ccc(S)c1 + [H] | 479.1 |
| dimethylamino | CN(C)COC(=O)c1cccc(S)c1 | CN(C)COC(=O)c1[c]ccc(S)c1 + [H] | 478.2 |
| bromo | O=C(OCBr)c1cccc(S)c1 | O=C(OCBr)c1[c]ccc(S)c1 + [H] | 479.2 |

| substituent | molecule | product | bond dissociation enthalpy (kJ/mol) |
| --- | --- | --- | --- |
| acetoxy | CC(=O)OCC(C)CC1CC1 | [CH2]OC(C)=O + C[CH]CC1CC1 | 370.9 |
| chloro | CC(CCl)CC1CC1 | C[CH]CC1CC1 + [CH2]Cl | 369.1 |
| methyl | CCC(C)CC1CC1 | [CH2]C + C[CH]CC1CC1 | 362.2 |
| benzyl | CC(CCc1ccccc1)CC1CC1 | C[CH]CC1CC1 + [CH2]Cc1ccccc1 | 369.8 |
| methoxy | COCC(C)CC1CC1 | [CH2]OC + C[CH]CC1CC1 | 358.6 |
| carbamoyl | CC(CC(N)=O)CC1CC1 | C[CH]CC1CC1 + [CH2]C(N)=O | 356.9 |
| acetyl | CC(=O)CC(C)CC1CC1 | [CH2]C(C)=O + C[CH]CC1CC1 | 346.5 |
| hydroxymethyl | CC(CCO)CC1CC1 | C[CH]CC1CC1 + [CH2]CO | 365.4 |

| substituent | molecule | product | bond dissociation enthalpy (kJ/mol) |
| --- | --- | --- | --- |
| ethyl | CCCC(=O)NCC(C)C | CCC[C]=O + CC(C)C[NH] | 404.3 |
| carboxy | CC(C)CNC(=O)CC(=O)O | CC(C)C[NH] + O=[C]CC(=O)O | 420.5 |
| mercapto | CC(C)CNC(=O)CS | CC(C)C[NH] + O=[C]CS | 411.5 |
| acetamido | CC(=O)NCC(=O)NCC(C)C | CC(=O)NC[C]=O + CC(C)C[NH] | 420.8 |
| acetyl | CC(=O)CC(=O)NCC(C)C | CC(=O)C[C]=O + CC(C)C[NH] | 416.5 |
| methyl | CCC(=O)NCC(C)C | CC[C]=O + CC(C)C[NH] | 401.9 |
| tert-butyl | CC(C)CNC(=O)CC(C)(C)C | CC(C)C[NH] + CC(C)(C)C[C]=O | 403.6 |
| hydroxymethyl | CC(C)CNC(=O)CCO | CC(C)C[NH] + O=[C]CCO | 412.3 |